**Conformers, calculated (gas phase, atoms numbered as in the SMILES, hydrogens last, ±0.004 eV)**

CC[C@@H]1CC[C@@H]1C=O

conformer	shape	relative energy (eV)
1	C1-C2-C3-C4 -68°; C5-C6-C7-O8 -2°	0.000
2	C1-C2-C3-C4 -74°; C5-C6-C7-O8 -2°	0.013
3	C1-C2-C3-C4 -179°; C5-C6-C7-O8 -13°	0.023
4	C1-C2-C3-C4 47°; C5-C6-C7-O8 -159°	0.103

CC[C@@H]1CC[C@H]1C=O

conformer	shape	relative energy (eV)
1	C1-C2-C3-C4 172°; C5-C6-C7-O8 -134°	0.000
2	C1-C2-C3-C4 171°; C5-C6-C7-O8 4°	0.009
3	C1-C2-C3-C4 -69°; C5-C6-C7-O8 -135°	0.014
4	C1-C2-C3-C4 -67°; C5-C6-C7-O8 49°	0.041
5	C1-C2-C3-C4 -74°; C5-C6-C7-O8 49°	0.105

C[S@@](=O)[C@@H](O)C(=O)Cc1cccs1

conformer	shape	relative energy (eV)
1	C1-S2-C4-O5 65°; S2-C4-O5-H18 107°; S2-C4-C6-O7 -109°; C4-C6-C8-C9 54°; C6-C8-C9-C10 -103°; hydrogen bond O5-H···O7 1.98 Å	0.000
2	C1-S2-C4-O5 63°; S2-C4-O5-H18 109°; S2-C4-C6-O7 -110°; C4-C6-C8-C9 57°; C6-C8-C9-C10 -102°; hydrogen bond O5-H···O7 1.97 Å	0.000
3	C1-S2-C4-O5 65°; S2-C4-O5-H18 107°; S2-C4-C6-O7 -109°; C4-C6-C8-C9 62°; C6-C8-C9-C10 72°; hydrogen bond O5-H···O7 1.98 Å	0.032
4	C1-S2-C4-O5 64°; S2-C4-O5-H18 109°; S2-C4-C6-O7 -110°; C4-C6-C8-C9 62°; C6-C8-C9-C10 76°; hydrogen bond O5-H···O7 1.97 Å	0.032

CC(=O)CC[C@@](N)(Br)C#N

conformer	shape	relative energy (eV)
1	C1-C2-C4-C5 175°; C2-C4-C5-C6 179°; C4-C5-C6-N7 175°; C5-C6-N7-H18 54°	0.000
2	C1-C2-C4-C5 -180°; C2-C4-C5-C6 -178°; C4-C5-C6-N7 64°; C5-C6-N7-H18 -178°	0.015
3	C1-C2-C4-C5 -156°; C2-C4-C5-C6 98°; C4-C5-C6-N7 -176°; C5-C6-N7-H18 57°	0.031
4	C1-C2-C4-C5 155°; C2-C4-C5-C6 -88°; C4-C5-C6-N7 168°; C5-C6-N7-H18 53°	0.047
5	C1-C2-C4-C5 -178°; C2-C4-C5-C6 -175°; C4-C5-C6-N7 -56°; C5-C6-N7-H18 62°	0.063

COCCCCP(C)C

conformer	shape	relative energy (eV)
1	C1-O2-C3-C4 179°; O2-C3-C4-C5 -65°; C3-C4-C5-C6 -180°; C4-C5-C6-P7 176°; C5-C6-P7-C8 175°	0.000
2	C1-O2-C3-C4 179°; O2-C3-C4-C5 58°; C3-C4-C5-C6 61°; C4-C5-C6-P7 173°; C5-C6-P7-C8 75°	0.010
3	C1-O2-C3-C4 -179°; O2-C3-C4-C5 56°; C3-C4-C5-C6 54°; C4-C5-C6-P7 57°; C5-C6-P7-C8 71°	0.013
4	C1-O2-C3-C4 180°; O2-C3-C4-C5 -62°; C3-C4-C5-C6 -180°; C4-C5-C6-P7 70°; C5-C6-P7-C8 77°	0.019
5	C1-O2-C3-C4 -179°; O2-C3-C4-C5 -57°; C3-C4-C5-C6 -60°; C4-C5-C6-P7 -176°; C5-C6-P7-C8 77°	0.019

O=C1CC[C@@H](F)C[C@@H]1Cc1ccccc1

conformer	shape	relative energy (eV)
1	C7-C8-C9-C10 61°; C8-C9-C10-C11 71°	0.000
2	C7-C8-C9-C10 -46°; C8-C9-C10-C11 99°	0.015
3	C7-C8-C9-C10 162°; C8-C9-C10-C11 99°	0.016
4	C7-C8-C9-C10 63°; C8-C9-C10-C11 73°	0.104